**Effects of one substituent, calculated (gas phase, 298.15 K, ±0.5 kcal/mol)**

**Bond dissociation enthalpy**

{"substituent": "methoxymethyl", "molecule": "COCC(N)C(=O)NCP(C)C", "product": "COC[CH]N + CP(C)CN[C]=O", "bond_dissociation_enthalpy_kcal_per_mol": 84.4}
{"substituent": "H", "molecule": "CP(C)CNC(=O)CN", "product": "CP(C)CN[C]=O + [CH2]N", "bond_dissociation_enthalpy_kcal_per_mol": 82.8}
{"substituent": "trifluoromethyl", "molecule": "CP(C)CNC(=O)C(N)C(F)(F)F", "product": "CP(C)CN[C]=O + N[CH]C(F)(F)F", "bond_dissociation_enthalpy_kcal_per_mol": 79.0}
{"substituent": "4-methylphenyl", "molecule": "Cc1ccc(C(N)C(=O)NCP(C)C)cc1", "product": "Cc1ccc([CH]N)cc1 + CP(C)CN[C]=O", "bond_dissociation_enthalpy_kcal_per_mol": 71.1}
{"substituent": "4-chlorophenyl", "molecule": "CP(C)CNC(=O)C(N)c1ccc(Cl)cc1", "product": "CP(C)CN[C]=O + N[CH]c1ccc(Cl)cc1", "bond_dissociation_enthalpy_kcal_per_mol": 71.9}

{"substituent": "methyl", "molecule": "CCOC(=O)COO", "product": "C[CH]OC(=O)COO + [H]", "bond_dissociation_enthalpy_kcal_per_mol": 98.3}
{"substituent": "vinyl", "molecule": "C=CCOC(=O)COO", "product": "C=C[CH]OC(=O)COO + [H]", "bond_dissociation_enthalpy_kcal_per_mol": 83.9}
{"substituent": "chloro", "molecule": "O=C(COO)OCCl", "product": "O=C(COO)O[CH]Cl + [H]", "bond_dissociation_enthalpy_kcal_per_mol": 97.3}
{"substituent": "amino", "molecule": "NCOC(=O)COO", "product": "N[CH]OC(=O)COO + [H]", "bond_dissociation_enthalpy_kcal_per_mol": 97.0}
{"substituent": "H", "molecule": "COC(=O)COO", "product": "[CH2]OC(=O)COO + [H]", "bond_dissociation_enthalpy_kcal_per_mol": 100.0}

**Proton affinity**

{"substituent": "ethyl", "molecule": "CCCNCCl", "product": "CCC[NH2+]CCl", "proton_affinity_kcal_per_mol": 212.7}
{"substituent": "mercapto", "molecule": "SCNCCl", "product": "SC[NH2+]CCl", "proton_affinity_kcal_per_mol": 206.0}
{"substituent": "acetoxy", "molecule": "CC(=O)OCNCCl", "product": "CC(=O)OC[NH2+]CCl", "proton_affinity_kcal_per_mol": 207.3}
{"substituent": "formyl", "molecule": "O=CCNCCl", "product": "O=CC[NH2+]CCl", "proton_affinity_kcal_per_mol": 206.7}
{"substituent": "carbamoyl", "molecule": "NC(=O)CNCCl", "product": "NC(=O)C[NH2+]CCl", "proton_affinity_kcal_per_mol": 214.0}